## Conformers (computed, isolated molecules, atoms numbered as in the SMILES, hydrogens last, from a machine-learned potential, ±0.1 kcal/mol)

### O/C(=C/c1ccccc1)Cc1cccs1

{"conformer": "1", "shape": "H16-O1-C2-C3 -159°; C2-C3-C4-C5 44°; O1-C2-C10-C11 -46°; C2-C10-C11-C12 104°", "delta_e_kcal_per_mol": 0.00}
{"conformer": "2", "shape": "H16-O1-C2-C3 3°; C2-C3-C4-C5 -143°; O1-C2-C10-C11 81°; C2-C10-C11-C12 -14°", "delta_e_kcal_per_mol": 0.05}
{"conformer": "3", "shape": "H16-O1-C2-C3 -5°; C2-C3-C4-C5 138°; O1-C2-C10-C11 -74°; C2-C10-C11-C12 50°", "delta_e_kcal_per_mol": 0.26}
{"conformer": "4", "shape": "H16-O1-C2-C3 -3°; C2-C3-C4-C5 88°; O1-C2-C10-C11 -70°; C2-C10-C11-C12 90°", "delta_e_kcal_per_mol": 1.57}

### O/C(=C\c1ccccc1)Cc1cccs1

{"conformer": "1", "shape": "H16-O1-C2-C3 5°; C2-C3-C4-C5 44°; O1-C2-C10-C11 177°; C2-C10-C11-C12 95°", "delta_e_kcal_per_mol": 0.00}
{"conformer": "2", "shape": "H16-O1-C2-C3 -4°; C2-C3-C4-C5 137°; O1-C2-C10-C11 66°; C2-C10-C11-C12 -120°", "delta_e_kcal_per_mol": 0.37}
{"conformer": "3", "shape": "H16-O1-C2-C3 -8°; C2-C3-C4-C5 -42°; O1-C2-C10-C11 -67°; C2-C10-C11-C12 91°", "delta_e_kcal_per_mol": 0.61}
{"conformer": "4", "shape": "H16-O1-C2-C3 4°; C2-C3-C4-C5 -140°; O1-C2-C10-C11 -71°; C2-C10-C11-C12 79°", "delta_e_kcal_per_mol": 0.78}

### O/C(=C/c1ccccc1)Cc1ccncc1

{"conformer": "1", "shape": "H17-O1-C2-C3 -4°; C2-C3-C4-C5 -41°; O1-C2-C10-C11 -81°; C2-C10-C11-C12 -136°", "delta_e_kcal_per_mol": 0.00}
{"conformer": "2", "shape": "H17-O1-C2-C3 -1°; C2-C3-C4-C5 -125°; O1-C2-C10-C11 -74°; C2-C10-C11-C12 95°", "delta_e_kcal_per_mol": 0.67}
{"conformer": "3", "shape": "H17-O1-C2-C3 -1°; C2-C3-C4-C5 59°; O1-C2-C10-C11 -73°; C2-C10-C11-C12 100°", "delta_e_kcal_per_mol": 0.69}
{"conformer": "4", "shape": "H17-O1-C2-C3 -2°; C2-C3-C4-C5 -124°; O1-C2-C10-C11 -78°; C2-C10-C11-C12 -92°", "delta_e_kcal_per_mol": 0.72}
{"conformer": "5", "shape": "H17-O1-C2-C3 -3°; C2-C3-C4-C5 111°; O1-C2-C10-C11 124°; C2-C10-C11-C12 -54°", "delta_e_kcal_per_mol": 1.50}

### O/C(=C/c1ccco1)COc1ccccc1

{"conformer": "1", "shape": "H17-O1-C2-C3 -169°; C2-C3-C4-C5 -171°; O1-C2-C9-O10 -31°; C2-C9-O10-C11 -80°; C9-O10-C11-C12 -172°", "delta_e_kcal_per_mol": 0.00}
{"conformer": "2", "shape": "H17-O1-C2-C3 168°; C2-C3-C4-C5 173°; O1-C2-C9-O10 26°; C2-C9-O10-C11 -177°; C9-O10-C11-C12 -1°", "delta_e_kcal_per_mol": 0.44}
{"conformer": "3", "shape": "H17-O1-C2-C3 180°; C2-C3-C4-C5 -180°; O1-C2-C9-O10 0°; C2-C9-O10-C11 -180°; C9-O10-C11-C12 0°", "delta_e_kcal_per_mol": 0.46}
{"conformer": "4", "shape": "H17-O1-C2-C3 168°; C2-C3-C4-C5 -27°; O1-C2-C9-O10 31°; C2-C9-O10-C11 80°; C9-O10-C11-C12 -7°", "delta_e_kcal_per_mol": 0.61}
{"conformer": "5", "shape": "H17-O1-C2-C3 164°; C2-C3-C4-C5 -29°; O1-C2-C9-O10 32°; C2-C9-O10-C11 -178°; C9-O10-C11-C12 179°", "delta_e_kcal_per_mol": 1.24}

### O/C(=C\c1cccs1)CCF

{"conformer": "1", "shape": "H12-O1-C2-C3 -167°; C2-C3-C4-C5 -3°; O1-C2-C9-C10 -60°; C2-C9-C10-F11 66°", "delta_e_kcal_per_mol": 0.00}
{"conformer": "2", "shape": "H12-O1-C2-C3 -5°; C2-C3-C4-C5 -40°; O1-C2-C9-C10 63°; C2-C9-C10-F11 66°", "delta_e_kcal_per_mol": 0.05}
{"conformer": "3", "shape": "H12-O1-C2-C3 11°; C2-C3-C4-C5 -155°; O1-C2-C9-C10 64°; C2-C9-C10-F11 67°", "delta_e_kcal_per_mol": 0.25}
{"conformer": "4", "shape": "H12-O1-C2-C3 8°; C2-C3-C4-C5 -152°; O1-C2-C9-C10 -64°; C2-C9-C10-F11 178°", "delta_e_kcal_per_mol": 0.49}

### O/C(=C\c1cccs1)COC(F)(F)F

{"conformer": "1", "shape": "H15-O1-C2-C3 -11°; C2-C3-C4-C5 157°; O1-C2-C9-O10 178°; C2-C9-O10-C11 179°; C9-O10-C11-F12 179°", "delta_e_kcal_per_mol": 0.00}
{"conformer": "2", "shape": "H15-O1-C2-C3 4°; C2-C3-C4-C5 42°; O1-C2-C9-O10 -68°; C2-C9-O10-C11 173°; C9-O10-C11-F12 179°", "delta_e_kcal_per_mol": 0.23}
{"conformer": "3", "shape": "H15-O1-C2-C3 -165°; C2-C3-C4-C5 -2°; O1-C2-C9-O10 -46°; C2-C9-O10-C11 -85°; C9-O10-C11-F12 -177°; hydrogen bond O1-H···O10 2.26 Å", "delta_e_kcal_per_mol": 0.30}
{"conformer": "4", "shape": "H15-O1-C2-C3 164°; C2-C3-C4-C5 3°; O1-C2-C9-O10 45°; C2-C9-O10-C11 88°; C9-O10-C11-F12 -60°; hydrogen bond O1-H···O10 2.24 Å", "delta_e_kcal_per_mol": 0.31}
{"conformer": "5", "shape": "H15-O1-C2-C3 -3°; C2-C3-C4-C5 -43°; O1-C2-C9-O10 60°; C2-C9-O10-C11 68°; C9-O10-C11-F12 48°", "delta_e_kcal_per_mol": 0.51}